## Bond dissociation enthalpies of CC(=O)NCSC(C)=O, computed (gas phase, 298.15 K, machine-learned potential, ±0.02 eV)

bond: radicals formed | bond dissociation enthalpy (eV)
- C-S: [CH2]NC(C)=O + CC(=O)[S] | 3.155
- C-S: CC(=O)NC[S] + C[C]=O | 3.369
- C-C: CC(=O)NCS[C]=O + [CH3] | 3.700
- C-C: [CH3] + CC(=O)SCN[C]=O | 3.878
- C-N: CC([NH])=O + [CH2]SC(C)=O | 3.963
- C-H: CC(=O)N[CH]SC(C)=O + [H] | 3.989
- C-H: [CH2]C(=O)SCNC(C)=O + [H] | 4.203
- C-N: C[C]=O + CC(=O)SC[NH] | 4.239
- C-H: [CH2]C(=O)NCSC(C)=O + [H] | 4.264
- N-H: CC(=O)[N]CSC(C)=O + [H] | 4.796